Conformers (calculated, gas phase, atoms numbered as in the SMILES, hydrogens last, ±0.4 kJ/mol)

C#CN1CC[C@@H]2[C@@H](CC[C@H]3CCCC[C@@H]32)C1:

{"conformer": "1", "shape": "C5 on C6 axial; C16 on C7 equatorial; C11 on C10 equatorial; C14 on C15 equatorial; C9 on C10 equatorial; C6 on C15 equatorial", "energy_above_the_lowest_kj_per_mol": 0.00}
{"conformer": "2", "shape": "C5 on C6 axial; C16 on C7 equatorial; C11 on C10 equatorial; C14 on C15 equatorial; C9 on C10 equatorial; C6 on C15 equatorial", "energy_above_the_lowest_kj_per_mol": 21.43}
{"conformer": "3", "shape": "C5 on C6 axial; C16 on C7 equatorial; C11 on C10 equatorial; C14 on C15 equatorial; C9 on C10 equatorial; C6 on C15 equatorial", "energy_above_the_lowest_kj_per_mol": 23.31}

C#CN1CC[C@@H]2[C@@H](NCN2C=O)[C@H]1C#N:

{"conformer": "1", "shape": "C9-N10-C11-O12 166°", "energy_above_the_lowest_kj_per_mol": 0.00}
{"conformer": "2", "shape": "C9-N10-C11-O12 -180°", "energy_above_the_lowest_kj_per_mol": 1.93}
{"conformer": "3", "shape": "C9-N10-C11-O12 -11°", "energy_above_the_lowest_kj_per_mol": 3.85}
{"conformer": "4", "shape": "C9-N10-C11-O12 168°", "energy_above_the_lowest_kj_per_mol": 10.54}
{"conformer": "5", "shape": "C9-N10-C11-O12 169°", "energy_above_the_lowest_kj_per_mol": 15.27}

C#CN1CC[C@@H]2C[C@@]21S(=O)(=O)[C@H]1CC[C@H](COC)CC1:

{"conformer": "1", "shape": "C7-C8-S9-O10 22°; C8-S9-C12-C13 -75°; C14-C15-C16-O17 -62°; C15-C16-O17-C18 180°; S9 on C12 equatorial; C16 on C15 equatorial", "energy_above_the_lowest_kj_per_mol": 0.00}
{"conformer": "2", "shape": "C7-C8-S9-O10 -83°; C8-S9-C12-C13 177°; C14-C15-C16-O17 62°; C15-C16-O17-C18 -178°; S9 on C12 equatorial; C16 on C15 equatorial", "energy_above_the_lowest_kj_per_mol": 2.09}
{"conformer": "3", "shape": "C7-C8-S9-O10 32°; C8-S9-C12-C13 78°; C14-C15-C16-O17 -63°; C15-C16-O17-C18 179°; S9 on C12 equatorial; C16 on C15 equatorial", "energy_above_the_lowest_kj_per_mol": 6.84}
{"conformer": "4", "shape": "C7-C8-S9-O10 17°; C8-S9-C12-C13 63°; C14-C15-C16-O17 180°; C15-C16-O17-C18 179°", "energy_above_the_lowest_kj_per_mol": 22.54}
{"conformer": "5", "shape": "C7-C8-S9-O10 157°; C8-S9-C12-C13 -69°; C14-C15-C16-O17 176°; C15-C16-O17-C18 180°; S9 on C12 equatorial; C16 on C15 equatorial", "energy_above_the_lowest_kj_per_mol": 25.87}

C#CN1CC[C@@H]2CC[C@@H]3CCCC[C@@H]3C[C@@H]2C1:

{"conformer": "1", "shape": "C8 on C9 equatorial; C15 on C14 axial", "energy_above_the_lowest_kj_per_mol": 0.00}
{"conformer": "2", "shape": "C8 on C9 axial; C15 on C14 equatorial", "energy_above_the_lowest_kj_per_mol": 3.34}
{"conformer": "3", "shape": "C8 on C9 axial; C15 on C14 equatorial", "energy_above_the_lowest_kj_per_mol": 4.93}
{"conformer": "4", "shape": "differs in other angles", "energy_above_the_lowest_kj_per_mol": 21.59}
{"conformer": "5", "shape": "differs in other angles", "energy_above_the_lowest_kj_per_mol": 30.20}

C#CN1CC[C@@H]2CC[C@H]3CCCC[C@@H]3C[C@@H]2C1:

{"conformer": "1", "shape": "C8 on C9 equatorial; C15 on C14 equatorial", "energy_above_the_lowest_kj_per_mol": 0.00}
{"conformer": "2", "shape": "differs in other angles", "energy_above_the_lowest_kj_per_mol": 21.85}
{"conformer": "3", "shape": "differs in other angles", "energy_above_the_lowest_kj_per_mol": 25.40}

C#CN1CC[C@@H]2CCC[C@@H]21:

{"conformer": "1", "shape": "differs in other angles", "energy_above_the_lowest_kj_per_mol": 0.00}
{"conformer": "2", "shape": "differs in other angles", "energy_above_the_lowest_kj_per_mol": 8.51}